Computed bond strengths (isolated molecules, 298.15 K, some bonds left out, ±0.02 eV):

COC(O)C(=O)OCOC(C)=O

| bond | radicals formed | bond dissociation enthalpy (eV) |
| --- | --- | --- |
| O-H | COC([O])C(=O)OCOC(C)=O + hydrogen atom ([H]) | 4.766 |
| C-H | COC(O)C(=O)O[CH]OC(C)=O + hydrogen atom ([H]) | 4.384 |
| C-H | [CH2]C(=O)OCOC(=O)C(O)OC + hydrogen atom ([H]) | 4.275 |
| C-H | [CH2]OC(O)C(=O)OCOC(C)=O + hydrogen atom ([H]) | 4.255 |
| C-O | COC(O)[C]=O + CC(=O)OC[O] | 4.255 |
| C-O | COC(O)C(=O)OC[O] + acetyl radical (C[C]=O) | 4.183 |
| C-C | COC(O)C(=O)OCO[C]=O + methyl radical ([CH3]) | 4.131 |
| C-O | CO[CH]C(=O)OCOC(C)=O + hydroxyl radical ([OH]) | 3.928 |
| C-O | [CH2]OC(=O)C(O)OC + CC([O])=O | 3.891 |
| C-C | CO[CH]O + CC(=O)OCO[C]=O | 3.847 |
| C-O | methyl radical ([CH3]) + CC(=O)OCOC(=O)C([O])O | 3.700 |
| C-H | CO[C](O)C(=O)OCOC(C)=O + hydrogen atom ([H]) | 3.661 |
| C-O | methoxy radical (C[O]) + CC(=O)OCOC(=O)[CH]O | 3.305 |

COC(O)C(=O)OCS

| bond | radicals formed | bond dissociation enthalpy (eV) |
| --- | --- | --- |
| O-H | COC([O])C(=O)OCS + hydrogen atom ([H]) | 4.720 |
| C-O | COC(O)[C]=O + [O]CS | 4.386 |
| C-H | [CH2]OC(O)C(=O)OCS + hydrogen atom ([H]) | 4.259 |
| C-H | COC(O)C(=O)O[CH]S + hydrogen atom ([H]) | 4.210 |
| C-O | CO[CH]C(=O)OCS + hydroxyl radical ([OH]) | 3.899 |
| C-C | CO[CH]O + O=[C]OCS | 3.875 |
| S-H | COC(O)C(=O)OC[S] + hydrogen atom ([H]) | 3.810 |
| C-O | methyl radical ([CH3]) + [O]C(O)C(=O)OCS | 3.707 |
| C-H | CO[C](O)C(=O)OCS + hydrogen atom ([H]) | 3.666 |
| C-O | methoxy radical (C[O]) + O=C([CH]O)OCS | 3.273 |
| C-S | [CH2]OC(=O)C(O)OC + sulfanyl radical ([SH]) | 3.242 |

COC(O)C(=O)OCSC

| bond | radicals formed | bond dissociation enthalpy (eV) |
| --- | --- | --- |
| O-H | COC([O])C(=O)OCSC + hydrogen atom ([H]) | 4.728 |
| C-O | COC(O)[C]=O + CSC[O] | 4.286 |
| C-H | [CH2]OC(O)C(=O)OCSC + hydrogen atom ([H]) | 4.267 |
| C-H | [CH2]SCOC(=O)C(O)OC + hydrogen atom ([H]) | 4.141 |
| C-H | COC(O)C(=O)O[CH]SC + hydrogen atom ([H]) | 4.097 |
| C-O | CO[CH]C(=O)OCSC + hydroxyl radical ([OH]) | 3.906 |
| C-C | CO[CH]O + CSCO[C]=O | 3.830 |
| C-H | CO[C](O)C(=O)OCSC + hydrogen atom ([H]) | 3.702 |
| C-O | methyl radical ([CH3]) + CSCOC(=O)C([O])O | 3.676 |
| C-O | methoxy radical (C[O]) + CSCOC(=O)[CH]O | 3.273 |
| C-S | COC(O)C(=O)OC[S] + methyl radical ([CH3]) | 3.190 |
| C-S | [CH2]OC(=O)C(O)OC + C[S] | 3.131 |

COC(O)C(=O)OCc1ccccc1

| bond | radicals formed | bond dissociation enthalpy (eV) |
| --- | --- | --- |
| C-H | COC(O)C(=O)OCc1[c]cccc1 + hydrogen atom ([H]) | 4.898 |
| C-H | COC(O)C(=O)OCc1cc[c]cc1 + hydrogen atom ([H]) | 4.893 |
| C-H | COC(O)C(=O)OCc1c[c]ccc1 + hydrogen atom ([H]) | 4.892 |
| O-H | COC([O])C(=O)OCc1ccccc1 + hydrogen atom ([H]) | 4.706 |
| C-C | [CH2]OC(=O)C(O)OC + phenyl radical ([c]1ccccc1) | 4.442 |
| C-O | COC(O)[C]=O + [O]Cc1ccccc1 | 4.431 |
| C-H | [CH2]OC(O)C(=O)OCc1ccccc1 + hydrogen atom ([H]) | 4.234 |
| C-O | CO[CH]C(=O)OCc1ccccc1 + hydroxyl radical ([OH]) | 3.933 |
| C-C | CO[CH]O + O=[C]OCc1ccccc1 | 3.845 |
| C-H | COC(O)C(=O)O[CH]c1ccccc1 + hydrogen atom ([H]) | 3.767 |
| C-H | CO[C](O)C(=O)OCc1ccccc1 + hydrogen atom ([H]) | 3.700 |
| C-O | methyl radical ([CH3]) + [O]C(O)C(=O)OCc1ccccc1 | 3.683 |
| C-O | methoxy radical (C[O]) + O=C([CH]O)OCc1ccccc1 | 3.290 |

COCOC(=O)C(O)C(=O)O

| bond | radicals formed | bond dissociation enthalpy (eV) |
| --- | --- | --- |
| O-H | COCOC(=O)C([O])C(=O)O + hydrogen atom ([H]) | 4.888 |
| O-H | COCOC(=O)C(O)C([O])=O + hydrogen atom ([H]) | 4.886 |
| C-O | COCOC(=O)C(O)[C]=O + hydroxyl radical ([OH]) | 4.770 |
| C-H | [CH2]OCOC(=O)C(O)C(=O)O + hydrogen atom ([H]) | 4.420 |
| C-H | CO[CH]OC(=O)C(O)C(=O)O + hydrogen atom ([H]) | 4.303 |
| C-O | COC[O] + O=[C]C(O)C(=O)O | 4.295 |
| C-O | [CH2]OC + [O]C(=O)C(O)C(=O)O | 4.079 |
| C-O | methoxy radical (C[O]) + [CH2]OC(=O)C(O)C(=O)O | 3.966 |
| C-O | COCOC(=O)[CH]C(=O)O + hydroxyl radical ([OH]) | 3.817 |
| C-O | methyl radical ([CH3]) + [O]COC(=O)C(O)C(=O)O | 3.701 |
| C-H | COCOC(=O)[C](O)C(=O)O + hydrogen atom ([H]) | 3.681 |
| C-C | COCOC(=O)[CH]O + O=[C]O | 3.262 |
| C-C | COCO[C]=O + O=C(O)[CH]O | 3.242 |

COCOC(=O)C(O)C(C)(C)C

| bond | radicals formed | bond dissociation enthalpy (eV) |
| --- | --- | --- |
| O-H | COCOC(=O)C([O])C(C)(C)C + hydrogen atom ([H]) | 4.727 |
| C-H | [CH2]C(C)(C)C(O)C(=O)OCOC + hydrogen atom ([H]) | 4.414 |
| C-H | [CH2]OCOC(=O)C(O)C(C)(C)C + hydrogen atom ([H]) | 4.265 |
| C-H | CO[CH]OC(=O)C(O)C(C)(C)C + hydrogen atom ([H]) | 4.246 |
| C-O | COC[O] + CC(C)(C)C(O)[C]=O | 4.190 |
| C-O | COCOC(=O)[CH]C(C)(C)C + hydroxyl radical ([OH]) | 3.905 |
| C-O | methoxy radical (C[O]) + [CH2]OC(=O)C(O)C(C)(C)C | 3.866 |
| C-C | COCO[C]=O + CC(C)(C)[CH]O | 3.846 |
| C-C | COCOC(=O)C(O)[C](C)C + methyl radical ([CH3]) | 3.763 |
| C-H | COCOC(=O)[C](O)C(C)(C)C + hydrogen atom ([H]) | 3.715 |
| C-O | methyl radical ([CH3]) + CC(C)(C)C(O)C(=O)OC[O] | 3.587 |
| C-C | COCOC(=O)[CH]O + tert-butyl radical (C[C](C)C) | 3.126 |